Vibrations of C#Cn1nnc(S[C@@]2(B(O)OC(N)=O)CCO[C@@H](Br)C2)n1, C9H11BBrN5O4S, calculated (isolated molecules, harmonic)

Harmonic vibrations (cm^-1): 8, 23, 33, 40, 66, 82, 100, 108, 119, 134, 148, 159, 187, 215, 249, 272, 284, 290, 304, 332, 358, 408, 429, 440, 452, 481, 497, 521, 538, 546, 550, 609, 610, 654, 678, 687, 701, 733, 756, 769, 802, 832, 846, 864, 899, 920, 975, 995, 996, 1060, 1068, 1075, 1092, 1132, 1140, 1152, 1161, 1177, 1224, 1225, 1245, 1281, 1291, 1317, 1339, 1353, 1368, 1376, 1390, 1407, 1414, 1430, 1441, 1472, 1489, 1513, 1632, 1790, 2229, 3017, 3022, 3044, 3058, 3105, 3122, 3130, 3465, 3603, 3614, 3736
Zero-point energy: 6.131 eV
Entropy at 298.15 K (vibrations below 60 cm^-1 counted as 60): 624.8 J/(mol K)
Rotational constants (GHz): 0.252, 0.185, 0.144